Calculated enthalpies of isomers (gas phase, 298.15 K):

**C9H6F3N5 (±1.1 kJ/mol)**

isomer	relative enthalpy (kJ/mol)
FC(F)(F)c1nc(/C=C\c2cnncn2)c[nH]1	15
FC(F)(F)c1nc(/C=C/c2cnncn2)c[nH]1	0

**C10H16OS2 (±1 kJ/mol)**

isomer	relative enthalpy (kJ/mol)
C1CO[C@]23CCS[C@@H]2CC[C@H]3SC1	90
C1CO[C@]23CCS[C@@H]2CC[C@@H]3SC1	40
C1CO[C@]23CCS[C@H]2CC[C@H]3SC1	13
C1CO[C@]23CCS[C@H]2CC[C@@H]3SC1	0

**C14H15N5O4S (±4 kJ/mol)**

isomer	relative enthalpy (kJ/mol)
CN(C)c1cccc(/N=N/c2ccc(S(N)(=O)=O)c([N+](=O)[O-])c2)c1	294
CC(=O)C[C@H](c1nncc(O/C=N/c2ccccc2)n1)S(N)(=O)=O	0

**C9H16S (±0.8 kJ/mol)**

isomer	relative enthalpy (kJ/mol)
C=C[C@H](C)C[C@H](C=C)SC	5
C=C[C@H](C)C[C@@H](C=C)SC	0

**C12H19N3O2S (±1.2 kJ/mol)**

isomer	relative enthalpy (kJ/mol)
C[C@H](c1ccccn1)[C@]1(C)CC[C@@H](S(N)(=O)=O)N1	10
C[C@H](c1ccccn1)[C@@]1(C)CC[C@@H](S(N)(=O)=O)N1	9
C[C@H](c1ccccn1)[C@@]1(C)CC[C@H](S(N)(=O)=O)N1	6
C[C@H](c1ccccn1)[C@]1(C)CC[C@H](S(N)(=O)=O)N1	0

**C13H19N8O2P (±4 kJ/mol)**

isomer	relative enthalpy (kJ/mol)
CC[P@](COC)c1coc(N(Cc2cc(CN)nnn2)NC#N)n1	252
CN(c1nnn[nH]1)[P@](C)C/C=C\Nc1cccc(NO)c1C(N)=O	0

**C12H17N2P (±1 kJ/mol)**

isomer	relative enthalpy (kJ/mol)
CP(C)[C@H]1CNC[C@@H]2c3ccncc3[C@@H]12	62
CP(C)[C@H]1CNC[C@H]2c3ccncc3[C@@H]21	58
CP(C)[C@H]1CNC[C@@H]2c3ccncc3[C@H]12	3
CP(C)[C@H]1CNC[C@H]2c3ccncc3[C@H]21	0

**C18H23N3OS (±4 kJ/mol)**

isomer	relative enthalpy (kJ/mol)
CN(c1ccccc1)[C@H](CC[C@@H]1CCS1)OCc1cnccn1	194
CS[C@]1(CC[C@H]2CCCc3nccnc32)Cc2cocc2CN1	121
COc1ccc(/C=N/[C@H]2CCCCS2)c(Cn2cnc(C)c2)c1	101
C[C@H]1SCCC[C@]1(C(=O)Nc1cccc2cccnc12)N(C)C	0